## Computed conformers of C=CCSCCc1ccccc1 (gas phase, atoms numbered as in the SMILES, hydrogens last, machine-learned potential, ±0.1 kcal/mol)

conformer: shape | relative energy (kcal/mol)
- 1: C1-C2-C3-S4 -117°; C2-C3-S4-C5 64°; C3-S4-C5-C6 91°; S4-C5-C6-C7 -66°; C5-C6-C7-C8 99° | 0.00
- 2: C1-C2-C3-S4 116°; C2-C3-S4-C5 -60°; C3-S4-C5-C6 -67°; S4-C5-C6-C7 -62°; C5-C6-C7-C8 -74° | 1.62
- 3: C1-C2-C3-S4 117°; C2-C3-S4-C5 -61°; C3-S4-C5-C6 98°; S4-C5-C6-C7 -179°; C5-C6-C7-C8 -90° | 1.69
- 4: C1-C2-C3-S4 -115°; C2-C3-S4-C5 -176°; C3-S4-C5-C6 -91°; S4-C5-C6-C7 61°; C5-C6-C7-C8 -97° | 2.05
- 5: C1-C2-C3-S4 -112°; C2-C3-S4-C5 -167°; C3-S4-C5-C6 92°; S4-C5-C6-C7 -63°; C5-C6-C7-C8 -78° | 2.28